# Computed vibrations of C1=CC=CC(c2cccs2)C=C1, C11H10S (isolated molecules, harmonic)

Frequencies (harmonic, cm-1): 31, 82, 101, 192, 274, 274, 334, 391, 415, 441, 529, 581, 599, 602, 649, 707, 715, 749, 757, 790, 831, 841, 878, 889, 914, 939, 966, 978, 997, 1020, 1025, 1060, 1099, 1111, 1193, 1216, 1224, 1225, 1247, 1275, 1308, 1384, 1393, 1432, 1476, 1488, 1579, 1586, 1652, 1662, 3006, 3153, 3159, 3164, 3175, 3181, 3184, 3207, 3224, 3254
Zero-point energy: 4.762 eV
Entropy at 298.15 K (vibrations below 60 cm^-1 counted as 60): 413.8 J/(mol K)
Rotational constants (GHz): 2.197, 0.473, 0.465